# Vibrations of N#CCC(=O)CC(=O)c1ccco1, C9H7NO3, computed (isolated molecules, harmonic)

Harmonic vibrations (cm^-1): 17, 37, 65, 84, 120, 152, 180, 205, 309, 348, 374, 460, 494, 510, 522, 582, 607, 668, 765, 774, 790, 855, 898, 908, 918, 934, 963, 978, 1028, 1044, 1112, 1161, 1188, 1214, 1253, 1265, 1281, 1305, 1367, 1425, 1440, 1443, 1512, 1619, 1730, 1788, 2299, 3059, 3077, 3119, 3140, 3266, 3278, 3292
Zero-point energy: 90.4 kcal/mol
Entropy at 298.15 K (vibrations below 60 cm^-1 counted as 60): 458.5 J/(mol K)
Rotational constants (GHz): 1.529, 0.478, 0.441